## Computed geometry (isolated molecules, Å, at the energy minimum)

### CCOc1ccncn1, C6H8N2O

Rotational constants (GHz): 5.279, 0.967, 0.826

17
C6H8N2O
C -0.2743 0.4681 -2.9971
C 0.4243 0.2602 -1.6786
O -0.6030 0.0997 -0.6863
C -0.2008 -0.0920 0.5720
C -1.1904 -0.2487 1.5506
C -0.7440 -0.4454 2.8354
N 0.5621 -0.4887 3.1601
C 1.3966 -0.3268 2.1478
N 1.0897 -0.1287 0.8575
H -0.9044 1.3542 -2.9631
H -0.8957 -0.3902 -3.2438
H 0.4646 0.5987 -3.7859
H 1.0489 1.1097 -1.4068
H 1.0538 -0.6282 -1.6832
H -2.2370 -0.2125 1.2929
H -1.4438 -0.5743 3.6503
H 2.4533 -0.3550 2.3783

### CCOc1ccnnc1Oc1ccoc1S[C@H]1CNc2n[nH]nc21, C14H14N6O3S

Rotational constants (GHz): 0.339, 0.220, 0.191

38
C14H14N6O3S
C -1.2930 -0.8467 -4.2196
C -0.1330 -0.9005 -3.2506
O -0.5544 -0.6721 -1.9002
C -0.7770 0.5982 -1.5271
C -0.5958 1.7346 -2.2726
C -0.7911 2.9643 -1.6271
N -1.1473 3.0990 -0.3660
N -1.3651 1.9809 0.3540
C -1.1955 0.8063 -0.1878
O -1.3877 -0.3222 0.5357
C -1.4813 -0.2512 1.8996
C -2.2478 0.6111 2.7345
C -1.9964 0.1770 3.9953
O -1.1503 -0.8789 4.0059
C -0.8315 -1.1455 2.7013
S 0.2099 -2.4550 2.3135
C 1.8893 -1.6740 2.2082
C 2.5638 -2.1781 0.8953
N 2.2492 -1.2150 -0.1946
C 1.9748 -0.0390 0.5235
N 1.8349 1.2405 0.2175
N 1.5995 1.7704 1.4291
N 1.5677 0.9399 2.4697
C 1.8236 -0.2276 1.8910
H -2.0476 -1.5777 -3.9381
H -1.7574 0.1368 -4.2403
H -0.9403 -1.0804 -5.2233
H 0.3012 -1.8969 -3.2283
H 0.6584 -0.1949 -3.5084
H -0.2765 1.7113 -3.3021
H -0.6374 3.8911 -2.1621
H -2.8569 1.4428 2.4392
H -2.3341 0.5160 4.9570
H 2.4530 -1.9434 3.0959
H 3.6443 -2.1742 1.0425
H 2.2481 -3.1812 0.6190
H 1.4240 -1.5055 -0.7084
H 1.3557 2.7396 1.5290

### CCOc1ccoc1, C6H8O2

Rotational constants (GHz): 7.235, 1.144, 1.000

16
C6H8O2
C -1.7069 -2.1737 0.4779
C -0.8372 -1.1890 -0.2601
O -0.3179 -0.2663 0.6891
C 0.4814 0.6803 0.1537
C 1.1120 1.6992 0.9350
C 1.8160 2.4454 0.0519
O 1.6762 1.9764 -1.2102
C 0.8508 0.8859 -1.1401
H -2.1367 -2.8883 -0.2220
H -2.5168 -1.6561 0.9874
H -1.1235 -2.7184 1.2170
H -0.0049 -1.6913 -0.7620
H -1.4101 -0.6414 -1.0145
H 1.0388 1.8367 1.9983
H 2.4429 3.3099 0.1653
H 0.6359 0.3908 -2.0666